# Vibrations, calculated (isolated molecules, harmonic)

## N[C@@H]1CC[C@@H](Br)CC1, C6H12BrN

Harmonic vibrations (cm^-1): 89, 192, 230, 235, 258, 261, 337, 411, 445, 479, 538, 726, 801, 814, 866, 909, 912, 969, 992, 1038, 1062, 1086, 1122, 1133, 1142, 1217, 1218, 1280, 1283, 1289, 1330, 1345, 1346, 1379, 1389, 1416, 1428, 1487, 1492, 1499, 1508, 1657, 2944, 3029, 3032, 3040, 3041, 3075, 3079, 3086, 3101, 3109, 3494, 3580
Zero-point energy: 111.8 kcal/mol
Entropy at 298.15 K (vibrations below 60 cm^-1 counted as 60): 378.6 J/(mol K)
Rotational constants (GHz): 4.294, 0.601, 0.546

## N[C@@H]1CC[C@@H](Oc2ccccc2)CC1, C12H17NO

Harmonic vibrations (cm^-1): 34, 61, 79, 150, 208, 241, 246, 262, 277, 313, 346, 420, 435, 447, 484, 501, 518, 594, 613, 635, 704, 764, 801, 802, 834, 834, 858, 899, 908, 918, 976, 978, 980, 996, 1014, 1042, 1046, 1066, 1084, 1090, 1107, 1129, 1143, 1167, 1170, 1193, 1227, 1269, 1276, 1281, 1286, 1328, 1338, 1345, 1347, 1350, 1361, 1398, 1413, 1420, 1428, 1489, 1491, 1496, 1502, 1514, 1532, 1635, 1652, 1657, 2945, 3013, 3026, 3029, 3037, 3042, 3072, 3076, 3097, 3100, 3182, 3189, 3203, 3211, 3220, 3495, 3581
Zero-point energy: 171.4 kcal/mol
Entropy at 298.15 K (vibrations below 60 cm^-1 counted as 60): 458.6 J/(mol K)
Rotational constants (GHz): 2.137, 0.304, 0.282

## N[C@@H]1CC[C@H](c2cccs2)CC1, C10H15NS

Harmonic vibrations (cm^-1): 22, 67, 103, 172, 208, 241, 260, 316, 325, 380, 398, 457, 482, 531, 602, 623, 660, 705, 714, 769, 790, 805, 835, 860, 877, 896, 908, 914, 952, 995, 1016, 1060, 1068, 1070, 1098, 1099, 1118, 1144, 1210, 1211, 1225, 1254, 1272, 1303, 1323, 1328, 1372, 1375, 1384, 1393, 1402, 1419, 1421, 1480, 1486, 1486, 1490, 1500, 1578, 1656, 2970, 3002, 3020, 3026, 3042, 3044, 3063, 3066, 3091, 3094, 3203, 3221, 3253, 3494, 3580
Zero-point energy: 147.6 kcal/mol
Entropy at 298.15 K (vibrations below 60 cm^-1 counted as 60): 434.6 J/(mol K)
Rotational constants (GHz): 2.023, 0.450, 0.433

## N[C@@H]1CC[C@@H](c2cccs2)CC1, C10H15NS

Harmonic vibrations (cm^-1): 23, 66, 95, 170, 227, 249, 260, 299, 301, 346, 442, 458, 468, 535, 535, 605, 647, 705, 711, 768, 799, 806, 838, 860, 874, 909, 913, 915, 968, 984, 1044, 1060, 1063, 1087, 1097, 1119, 1134, 1141, 1211, 1218, 1229, 1274, 1281, 1288, 1323, 1327, 1347, 1347, 1373, 1382, 1412, 1417, 1428, 1486, 1486, 1490, 1496, 1506, 1579, 1655, 2941, 3010, 3020, 3023, 3026, 3027, 3068, 3072, 3081, 3085, 3204, 3222, 3256, 3492, 3578
Zero-point energy: 147.5 kcal/mol
Entropy at 298.15 K (vibrations below 60 cm^-1 counted as 60): 436.4 J/(mol K)
Rotational constants (GHz): 2.420, 0.393, 0.391

## NC1CCCCC1, C6H13N

Harmonic vibrations (cm^-1): 162, 230, 252, 335, 336, 405, 457, 463, 554, 799, 799, 852, 865, 902, 916, 938, 1000, 1043, 1053, 1081, 1107, 1125, 1162, 1182, 1274, 1280, 1292, 1293, 1347, 1347, 1374, 1387, 1388, 1415, 1428, 1488, 1491, 1494, 1498, 1512, 1654, 2939, 3018, 3020, 3021, 3024, 3025, 3066, 3069, 3076, 3078, 3083, 3490, 3577
Zero-point energy: 117.9 kcal/mol
Entropy at 298.15 K (vibrations below 60 cm^-1 counted as 60): 337.7 J/(mol K)
Rotational constants (GHz): 4.315, 2.246, 1.622

## NC[C@@H]1CC[C@@H](B(O)O)CC1, C7H16BNO2

Harmonic vibrations (cm^-1): 27, 60, 108, 134, 181, 214, 235, 246, 278, 337, 399, 422, 454, 465, 490, 537, 558, 586, 653, 781, 802, 824, 848, 897, 913, 945, 978, 985, 1022, 1036, 1047, 1065, 1077, 1110, 1112, 1137, 1162, 1195, 1223, 1256, 1269, 1296, 1310, 1321, 1341, 1357, 1370, 1376, 1390, 1399, 1409, 1432, 1434, 1485, 1492, 1494, 1504, 1512, 1662, 2962, 2978, 2992, 2999, 3003, 3011, 3018, 3041, 3059, 3067, 3070, 3088, 3511, 3594, 3854, 3880
Zero-point energy: 151.2 kcal/mol
Entropy at 298.15 K (vibrations below 60 cm^-1 counted as 60): 443.5 J/(mol K)
Rotational constants (GHz): 2.767, 0.500, 0.442